# Isomers, calculated (gas phase, 298.15 K)

## C8H16O5S (±0.6 kcal/mol)

isomer,enthalpy above the lowest of these (kcal/mol)
COC(CC(C)=O)(CS(C)(=O)=O)OC,24.4
COC[C@H](CCS(C)(=O)=O)C(=O)OC,14.4
CC(C)(C)[C@H](O)C(=O)OCS(C)(=O)=O,3.3
CC(C)(C)COC(=O)OCS(C)(=O)=O,0.0

## C7H7F3O5 (±0.2 kcal/mol)

isomer,enthalpy above the lowest of these (kcal/mol)
O=C(O)C/C(O)=C\C(=O)COC(F)(F)F,5.1
O=C(O)C/C(O)=C/C(=O)COC(F)(F)F,0.0

## C10H17NO2 (±0.2 kcal/mol)

isomer,enthalpy above the lowest of these (kcal/mol)
C=C[C@H](CCO)C[C@@H](C=C)C(N)=O,1.0
C=C[C@H](CCO)C[C@H](C=C)C(N)=O,0.0

## C14H15N3 (±0.3 kcal/mol)

isomer,enthalpy above the lowest of these (kcal/mol)
C(=N/c1cccc2cnncc12)/C1CCCC1,1.6
C(=N\c1cccc2cnncc12)/C1CCCC1,0.0